# Reaction enthalpies from bond strengths (calculated, isolated molecules, 298.15 K, bond dissociation enthalpies in kJ/mol, machine-learned potential, ±3 kJ/mol)

CC(C)OC(=O)Cc1ccc(N)cc1 + bromine (BrBr) → CC(CBr)OC(=O)Cc1ccc(N)cc1 + hydrogen bromide (Br): ΔH -39.4 kJ/mol
  broken: C-H in CC(C)OC(=O)Cc1ccc(N)cc1 431.3, Br-Br in bromine (BrBr) 192.5
  formed: C-Br in CC(CBr)OC(=O)Cc1ccc(N)cc1 298.5, H-Br in hydrogen bromide (Br) 364.7

CC(C)OC(=O)Cc1ccncc1 + ammonia (N) → CC(CN)OC(=O)Cc1ccncc1 + hydrogen ([H][H]): ΔH 77.3 kJ/mol
  broken: C-H in CC(C)OC(=O)Cc1ccncc1 432.1, N-H in ammonia (N) 448.6
  formed: C-N in CC(CN)OC(=O)Cc1ccncc1 368.0, H-H in hydrogen ([H][H]) 435.4